# Calculated electron affinities of radicals (gas phase, 298.15 K, machine-learned potential, ±0.02 eV)

radical: anion; electron affinity (eV)
C=CC(=O)[CH]C(=O)C(F)F: C=CC(=O)[CH-]C(=O)C(F)F; 3.408
C=CC(=O)CC(=O)[C](F)F: C=CC(=O)CC(=O)[C-](F)F; 2.195
COP(=O)(OC)OCCC[O]: COP(=O)(OC)OCCC[O-]; 2.459
C=Cc1cccc(C([NH])=O)c1: C=Cc1cccc(C([NH-])=O)c1; 3.112